## Vibrations, calculated (isolated molecules, harmonic)

### C#Cc1nc2ccc(NC(C)=O)cc2[nH]1, C11H9N3O

Frequencies (harmonic, cm-1): 11, 47, 54, 97, 98, 160, 195, 248, 300, 304, 347, 410, 433, 450, 467, 484, 520, 561, 580, 605, 630, 644, 658, 671, 686, 716, 770, 816, 818, 869, 888, 955, 968, 974, 1010, 1024, 1058, 1150, 1175, 1225, 1250, 1269, 1311, 1327, 1379, 1404, 1424, 1472, 1480, 1498, 1521, 1557, 1569, 1639, 1678, 1758, 2181, 3053, 3126, 3169, 3169, 3214, 3252, 3462, 3640, 3672
Zero-point energy: 475.8 kJ/mol
Entropy at 298.15 K (vibrations below 60 cm^-1 counted as 60): 480.7 J/(mol K)
Rotational constants (GHz): 1.842, 0.284, 0.246

### NC(=O)[C@@H](C(=O)c1nnn[nH]1)[C@H]1CC[C@@H](C(N)=O)[C@@H]1F, C10H13FN6O3

Frequencies (harmonic, cm-1): 32, 34, 50, 69, 74, 99, 106, 139, 151, 163, 194, 207, 217, 226, 244, 266, 295, 316, 345, 389, 441, 459, 499, 554, 575, 576, 607, 620, 640, 643, 677, 714, 729, 738, 753, 786, 842, 868, 891, 914, 930, 958, 980, 997, 1013, 1034, 1053, 1064, 1074, 1088, 1100, 1114, 1130, 1140, 1148, 1196, 1215, 1234, 1254, 1258, 1270, 1296, 1311, 1317, 1341, 1350, 1362, 1373, 1393, 1424, 1436, 1474, 1500, 1514, 1572, 1631, 1647, 1738, 1755, 1781, 3054, 3075, 3076, 3089, 3111, 3127, 3131, 3154, 3525, 3607, 3655, 3692, 3748
Zero-point energy: 667.8 kJ/mol
Entropy at 298.15 K (vibrations below 60 cm^-1 counted as 60): 579.9 J/(mol K)
Rotational constants (GHz): 0.461, 0.308, 0.238